Effects of one substituent, calculated (isolated molecules, 298.15 K, from a machine-learned potential, ±0.02 eV):

Bond dissociation enthalpy

| substituent | molecule | product | bond dissociation enthalpy (eV) |
| --- | --- | --- | --- |
| carboxy | O=C(O)CC#CCC(=O)O | [CH2]C(=O)O + [C]#CCC(=O)O | 5.220 |
| chloro | O=C(O)CC#CCCl | [C]#CCC(=O)O + [CH2]Cl | 5.237 |
| bromo | O=C(O)CC#CCBr | [C]#CCC(=O)O + [CH2]Br | 5.317 |
| methyl | CCC#CCC(=O)O | [CH2]C + [C]#CCC(=O)O | 5.423 |
| ethyl | CCCC#CCC(=O)O | [CH2]CC + [C]#CCC(=O)O | 5.471 |
| trifluoromethyl | O=C(O)CC#CCC(F)(F)F | [C]#CCC(=O)O + [CH2]C(F)(F)F | 5.478 |
| isopropyl | CC(C)CC#CCC(=O)O | [CH2]C(C)C + [C]#CCC(=O)O | 5.497 |
| aminomethyl | NCCC#CCC(=O)O | [CH2]CN + [C]#CCC(=O)O | 5.567 |

Deprotonation enthalpy

| substituent | molecule | product | deprotonation enthalpy (eV) |
| --- | --- | --- | --- |
| cyano | COC(=O)c1cc2cccc(C#N)c2[nH]1 | COC(=O)c1cc2cccc(C#N)c2[n-]1 | 14.520 |
| acetamido | COC(=O)c1cc2cccc(NC(C)=O)c2[nH]1 | COC(=O)c1cc2cccc(NC(C)=O)c2[n-]1 | 14.551 |
| bromo | COC(=O)c1cc2cccc(Br)c2[nH]1 | COC(=O)c1cc2cccc(Br)c2[n-]1 | 14.752 |
| acetyl | COC(=O)c1cc2cccc(C(C)=O)c2[nH]1 | COC(=O)c1cc2cccc(C(C)=O)c2[n-]1 | 14.775 |
| ethynyl | C#Cc1cccc2cc(C(=O)OC)[nH]c12 | C#Cc1cccc2cc(C(=O)OC)[n-]c12 | 14.861 |
| dimethylamino | COC(=O)c1cc2cccc(N(C)C)c2[nH]1 | COC(=O)c1cc2cccc(N(C)C)c2[n-]1 | 14.914 |
| methyl | COC(=O)c1cc2cccc(C)c2[nH]1 | COC(=O)c1cc2cccc(C)c2[n-]1 | 14.934 |
| methoxycarbonyl | COC(=O)c1cc2cccc(C(=O)OC)c2[nH]1 | COC(=O)c1cc2cccc(C(=O)OC)c2[n-]1 | 15.012 |